Enthalpies of isomers (calculated, isolated molecules, 298.15 K)

C4H9O3P (±0.4 kcal/mol):

{"isomer": "CO[P@@H]COC(C)=O", "enthalpy_above_the_lowest_of_these_kcal_per_mol": 70.9}
{"isomer": "CO[P@@H]CCC(=O)O", "enthalpy_above_the_lowest_of_these_kcal_per_mol": 58.9}
{"isomer": "C=C(C)CP(=O)(O)O", "enthalpy_above_the_lowest_of_these_kcal_per_mol": 0.0}

C10H7F3O (±0.6 kcal/mol):

{"isomer": "C#Cc1cccc(OCC(F)(F)F)c1", "enthalpy_above_the_lowest_of_these_kcal_per_mol": 34.0}
{"isomer": "C#C[C@@H](OC(F)(F)F)c1ccccc1", "enthalpy_above_the_lowest_of_these_kcal_per_mol": 32.4}
{"isomer": "C#CCc1ccc(OC(F)(F)F)cc1", "enthalpy_above_the_lowest_of_these_kcal_per_mol": 29.0}
{"isomer": "O=C1C[C@@H]1c1ccc(C(F)(F)F)cc1", "enthalpy_above_the_lowest_of_these_kcal_per_mol": 24.2}
{"isomer": "O=C=CCc1ccc(C(F)(F)F)cc1", "enthalpy_above_the_lowest_of_these_kcal_per_mol": 5.6}
{"isomer": "O=C/C=C/c1ccc(C(F)(F)F)cc1", "enthalpy_above_the_lowest_of_these_kcal_per_mol": 0.0}

C7H12O3 (±0.2 kcal/mol):

{"isomer": "CC(C)[C@@H]1OCO[C@@H]1C=O", "enthalpy_above_the_lowest_of_these_kcal_per_mol": 0.6}
{"isomer": "CC(C)[C@@H]1OCO[C@H]1C=O", "enthalpy_above_the_lowest_of_these_kcal_per_mol": 0.0}